## Calculated enthalpies of homolysis of CSc1n[nH]c(C(F)(F)F)n1 (isolated molecules, 298.15 K, from a machine-learned potential, ±2 kJ/mol)

bond,radicals formed,enthalpy of homolysis (kJ/mol)
C-F,CSc1n[nH]c([C](F)F)n1 + [F],501.6
C-C,CSc1n[c][nH]n1 + F[C](F)F,466.0
N-H,CSC1=N[N]C(C(F)(F)F)=N1 + [H],407.8
C-H,[CH2]Sc1n[nH]c(C(F)(F)F)n1 + [H],400.5
C-S,C[S] + FC(F)(F)c1n[c]n[nH]1,392.6
C-S,[CH3] + FC(F)(F)c1nc([S])n[nH]1,306.0